Conformers (computed, gas phase, atoms numbered as in the SMILES, hydrogens last, from a machine-learned potential, ±0.4 kJ/mol):

**O/N=C/c1cc(O)cnn1**

conformer: shape | ΔE (kJ/mol)
- 1: H11-O1-N2-C3 180°; N2-C3-C4-C5 -1°; C5-C6-O7-H14 0° | 0.00
- 2: H11-O1-N2-C3 180°; N2-C3-C4-C5 -1°; C5-C6-O7-H14 -180° | 0.99
- 3: H11-O1-N2-C3 -180°; N2-C3-C4-C5 -179°; C5-C6-O7-H14 -180° | 20.62
- 4: H11-O1-N2-C3 -180°; N2-C3-C4-C5 -179°; C5-C6-O7-H14 0° | 22.28

**O=[N+]([O-])c1ccc(C[P@H]CF)cc1**

- 1: O1-N2-C4-C5 180°; C6-C7-C8-P9 -80°; C7-C8-P9-C10 -69°; C8-P9-C10-F11 -46° | 0.00
- 2: O1-N2-C4-C5 -1°; C6-C7-C8-P9 -96°; C7-C8-P9-C10 163°; C8-P9-C10-F11 -48° | 4.15
- 3: O1-N2-C4-C5 1°; C6-C7-C8-P9 -94°; C7-C8-P9-C10 49°; C8-P9-C10-F11 70° | 6.01